Computed bonds broken and formed (gas phase, 298.15 K, bond dissociation enthalpies in kcal/mol, from a machine-learned potential, ±0.5 kcal/mol)

CC=CCC(F)(F)F + water, O -> CC=C(O)CC(F)(F)F + hydrogen, [H][H]; broken C-H in CC=CCC(F)(F)F 110.4, O-H in water, O 118.6; formed C-O in CC=C(O)CC(F)(F)F 108.8, H-H in hydrogen, [H][H] 104.1; ΔH 229.0 - 212.9 = 16.1 kcal/mol

CC=CCC(N)=O + water, O -> hydroxylamine, NO + CC=CCC=O; broken N-C in CC=CCC(N)=O 99.0, O-H in water, O 118.6; formed N-O in hydroxylamine, NO 63.6, C-H in CC=CCC=O 88.9; ΔH 217.6 - 152.5 = 65.1 kcal/mol

CC=CCC1CC1 + bromine, BrBr -> BrCC1CC1 + CC=CBr; broken C-C in CC=CCC1CC1 98.0, Br-Br in bromine, BrBr 46.0; formed C-Br in BrCC1CC1 68.8, C-Br in CC=CBr 81.0; ΔH 144.0 - 149.8 = -5.8 kcal/mol

CC=CCC=O + chloromethane, CCl -> CC=CCC + O=CCl; broken C-C in CC=CCC=O 68.4, C-Cl in chloromethane, CCl 83.6; formed C-C in CC=CCC 74.7, C-Cl in O=CCl 82.9; ΔH 152.0 - 157.6 = -5.6 kcal/mol

CC=CCCl + chloromethane, CCl -> methane, C + CC(Cl)=CCCl; broken H-C in CC=CCCl 108.5, C-Cl in chloromethane, CCl 83.6; formed H-C in methane, C 104.7, C-Cl in CC(Cl)=CCCl 94.2; ΔH 192.1 - 198.9 = -6.8 kcal/mol